Distorted molecules: computed forces (kJ/mol/Å, ±0.9) and positions (Å); atoms in the order of the SMILES, hydrogens last

# C=C[C@H](N)O/C=C\CF

Energy above the relaxed shape: 439.8 kJ/mol

atom Fx Fy Fz x y z
C1 -319.1 629.0 256.6 1.498 2.218 -1.942
C2 102.4 -368.0 -209.8 0.977 1.926 -0.724
C3 143.4 247.3 -166.2 1.020 0.370 -0.246
N4 -270.2 378.2 -260.4 1.348 -0.515 -1.340
O5 191.3 198.3 -106.2 -0.206 0.050 0.390
C6 -1045.4 -344.1 235.7 0.064 -0.954 1.177
C7 149.7 409.5 -319.7 -1.173 -1.640 1.634
C8 1197.8 1131.1 332.3 -2.751 -1.147 1.356
F9 -163.7 -29.1 59.9 -3.121 -0.656 2.544
H10 73.0 -315.6 107.0 1.300 3.405 -2.312
H11 160.7 -253.4 -207.6 1.927 1.682 -2.663
H12 -37.2 55.7 66.3 0.466 2.632 -0.135
H13 -73.7 -2.9 29.0 1.902 0.299 0.420
H14 20.9 -231.6 67.3 1.556 -1.420 -1.097
H15 211.5 -65.5 198.2 0.558 -0.428 -2.102
H16 358.1 -92.2 77.0 0.963 -1.302 1.417
H17 47.8 -215.0 187.0 -1.150 -2.387 2.317
H18 -702.8 -971.7 -541.4 -3.136 -1.775 0.880
H19 -44.2 -160.2 195.3 -2.623 -0.252 0.551

# CSC(=O)C(=O)c1ccc(C(F)(F)F)cc1

Energy above the relaxed shape: 85.7 kJ/mol

atom Fx Fy Fz x y z
C1 3.2 1.0 0.0 1.450 1.276 -4.699
S2 0.5 -0.8 -0.3 1.841 -0.148 -3.673
C3 -0.3 0.8 0.6 0.713 0.209 -2.376
O4 1.0 -0.5 -0.8 -0.050 1.146 -2.365
C5 -5.1 5.5 6.0 0.795 -0.847 -1.259
O6 3.0 -4.8 -3.0 1.365 -1.884 -1.514
C7 2.0 3.7 -3.2 0.171 -0.591 0.066
C8 -3.7 7.9 -6.3 -0.181 0.683 0.512
C9 14.8 -22.7 -24.5 -0.708 0.847 1.788
C10 -12.8 136.0 100.8 -0.891 -0.259 2.607
C11 -192.5 -1087.2 -501.5 -1.479 0.062 4.026
F12 135.0 712.5 342.1 -1.246 1.119 4.482
F13 7.8 134.3 17.6 -1.070 -1.000 4.832
F14 68.3 106.2 40.2 -2.844 -0.204 3.912
C15 -14.3 -5.0 31.7 -0.548 -1.535 2.168
C16 -5.0 6.1 0.7 -0.010 -1.696 0.903
H17 -1.2 0.2 0.8 2.099 1.215 -5.569
H18 -1.7 -0.1 -0.8 0.409 1.242 -5.004
H19 -0.5 -0.5 -0.5 1.641 2.196 -4.154
H20 0.7 -0.6 -1.9 -0.048 1.540 -0.128
H21 0.6 6.9 -1.6 -0.969 1.833 2.143
H22 0.9 1.0 1.6 -0.690 -2.387 2.816
H23 -0.8 0.2 1.8 0.280 -2.673 0.545

# COc1ccc(CC[S@](C)=O)cc1

Energy above the relaxed shape: 1056.4 kJ/mol

atom Fx Fy Fz x y z
C1 -184.9 -453.0 -452.8 1.378 1.373 -4.198
O2 399.7 -84.8 -256.6 1.645 0.269 -3.334
C3 -814.4 1329.6 -670.0 0.960 -0.132 -2.289
C4 509.0 -1192.4 943.3 -0.331 0.630 -2.084
C5 933.3 -182.9 -685.9 -1.020 0.189 -0.798
C6 226.6 -379.4 -458.1 -0.417 -0.705 -0.028
C7 -578.9 -618.1 133.3 -1.104 -1.275 1.036
C8 549.9 229.7 374.6 -0.714 -0.936 2.335
S9 -605.9 11.8 418.1 -0.505 0.959 2.191
C10 217.7 -152.2 161.4 -0.218 1.186 4.017
O11 337.8 -9.1 -145.7 -2.111 1.319 2.279
C12 -877.4 -31.6 1305.5 0.598 -1.609 -0.778
C13 1313.6 -576.0 -708.1 1.193 -1.179 -1.703
H14 -188.5 -165.8 239.0 2.210 1.662 -5.068
H15 320.2 193.9 158.8 0.230 0.979 -4.790
H16 -103.6 429.0 231.7 1.377 2.117 -3.558
H17 -310.5 850.6 -595.0 -0.581 1.338 -2.573
H18 -870.3 561.1 279.0 -1.733 0.713 -0.633
H19 133.4 260.6 -33.2 -1.317 -2.513 1.024
H20 92.8 71.1 -46.6 -2.223 -1.103 1.045
H21 -28.3 47.4 -64.7 -1.250 -1.242 3.244
H22 -193.7 -63.9 -73.4 0.444 -1.068 2.604
H23 -16.2 -2.1 -83.7 -0.229 2.216 4.392
H24 57.8 77.2 -225.7 -0.834 0.584 4.818
H25 -127.1 53.1 -3.3 0.865 0.818 4.167
H26 94.0 -302.5 183.3 1.019 -2.269 -0.155
H27 -286.0 98.9 74.9 2.273 -1.697 -2.066